Conformers, calculated (isolated molecules, atoms numbered as in the SMILES, hydrogens last, ±0.1 kcal/mol)

CN(C)COCOCC#N

conformer	shape	ΔE (kcal/mol)
1	C1-N2-C4-O5 -63°; N2-C4-O5-C6 164°; C4-O5-C6-O7 72°; O5-C6-O7-C8 61°; C6-O7-C8-C9 -87°	0.00
2	C1-N2-C4-O5 -66°; N2-C4-O5-C6 173°; C4-O5-C6-O7 -73°; O5-C6-O7-C8 -62°; C6-O7-C8-C9 -68°	0.22
3	C1-N2-C4-O5 -64°; N2-C4-O5-C6 131°; C4-O5-C6-O7 73°; O5-C6-O7-C8 60°; C6-O7-C8-C9 -85°	0.76
4	C1-N2-C4-O5 67°; N2-C4-O5-C6 -178°; C4-O5-C6-O7 72°; O5-C6-O7-C8 63°; C6-O7-C8-C9 178°	1.38
5	C1-N2-C4-O5 -62°; N2-C4-O5-C6 180°; C4-O5-C6-O7 72°; O5-C6-O7-C8 63°; C6-O7-C8-C9 176°	1.39

CN(C)COCOCCC#N

conformer	shape	ΔE (kcal/mol)
1	C1-N2-C4-O5 166°; N2-C4-O5-C6 -71°; C4-O5-C6-O7 -73°; O5-C6-O7-C8 -66°; C6-O7-C8-C9 -177°	0.00
2	C1-N2-C4-O5 -70°; N2-C4-O5-C6 -71°; C4-O5-C6-O7 -73°; O5-C6-O7-C8 -66°; C6-O7-C8-C9 -171°	0.30
3	C1-N2-C4-O5 -70°; N2-C4-O5-C6 174°; C4-O5-C6-O7 65°; O5-C6-O7-C8 64°; C6-O7-C8-C9 -163°	1.29
4	C1-N2-C4-O5 66°; N2-C4-O5-C6 -178°; C4-O5-C6-O7 69°; O5-C6-O7-C8 64°; C6-O7-C8-C9 82°	1.35
5	C1-N2-C4-O5 -64°; N2-C4-O5-C6 176°; C4-O5-C6-O7 -176°; O5-C6-O7-C8 64°; C6-O7-C8-C9 -97°	2.35

CN(C)COCOCN

conformer	shape	ΔE (kcal/mol)
1	C1-N2-C4-O5 -166°; N2-C4-O5-C6 73°; C4-O5-C6-O7 73°; O5-C6-O7-C8 68°; C6-O7-C8-N9 -87°	0.00
2	C1-N2-C4-O5 -66°; N2-C4-O5-C6 -175°; C4-O5-C6-O7 -69°; O5-C6-O7-C8 -67°; C6-O7-C8-N9 -172°	0.06
3	C1-N2-C4-O5 63°; N2-C4-O5-C6 -180°; C4-O5-C6-O7 -68°; O5-C6-O7-C8 -68°; C6-O7-C8-N9 -177°	0.07
4	C1-N2-C4-O5 -167°; N2-C4-O5-C6 73°; C4-O5-C6-O7 72°; O5-C6-O7-C8 69°; C6-O7-C8-N9 174°	0.33
5	C1-N2-C4-O5 -65°; N2-C4-O5-C6 -146°; C4-O5-C6-O7 66°; O5-C6-O7-C8 60°; C6-O7-C8-N9 -94°	0.89

COC(=O)COCOCC(C)=O

conformer	shape	ΔE (kcal/mol)
1	C1-O2-C3-O4 -2°; O2-C3-C5-O6 -151°; C3-C5-O6-C7 84°; C5-O6-C7-O8 -60°; O6-C7-O8-C9 -71°	0.00
2	C1-O2-C3-O4 0°; O2-C3-C5-O6 176°; C3-C5-O6-C7 77°; C5-O6-C7-O8 69°; O6-C7-O8-C9 70°	1.58
3	C1-O2-C3-O4 1°; O2-C3-C5-O6 -17°; C3-C5-O6-C7 163°; C5-O6-C7-O8 -74°; O6-C7-O8-C9 -57°	2.19
4	C1-O2-C3-O4 2°; O2-C3-C5-O6 -179°; C3-C5-O6-C7 -72°; C5-O6-C7-O8 -67°; O6-C7-O8-C9 154°	2.47
5	C1-O2-C3-O4 -1°; O2-C3-C5-O6 172°; C3-C5-O6-C7 78°; C5-O6-C7-O8 66°; O6-C7-O8-C9 68°	2.75